**Enthalpies of homolysis (calculated, isolated molecules, 298.15 K, machine-learned potential, ±0.02 eV)**

CP(C)C(=O)CC(=O)C(C)(C)C:

bond	radicals formed	enthalpy of homolysis (eV)
C-H	[CH2]C(C)(C)C(=O)CC(=O)P(C)C + [H]	4.352
C-H	[CH2]P(C)C(=O)CC(=O)C(C)(C)C + [H]	4.240
C-H	CP(C)C(=O)[CH]C(=O)C(C)(C)C + [H]	3.960
C-C	CP(C)C(=O)C[C]=O + C[C](C)C	3.525
C-C	C[C](C)C(=O)CC(=O)P(C)C + [CH3]	3.289
C-C	[CH2]C(=O)P(C)C + CC(C)(C)[C]=O	3.266
C-P	[CH3] + C[P]C(=O)CC(=O)C(C)(C)C	3.187
C-C	CP(C)[C]=O + [CH2]C(=O)C(C)(C)C	3.037
C-P	C[P]C + CC(C)(C)C(=O)C[C]=O	2.811

CC(C)C(CO)C(=O)NCC(F)(F)F:

bond	radicals formed	enthalpy of homolysis (eV)
C-F	CC(C)C(CO)C(=O)NC[C](F)F + [F]	5.537
N-H	CC(C)C(CO)C(=O)[N]CC(F)(F)F + [H]	4.813
O-H	CC(C)C(C[O])C(=O)NCC(F)(F)F + [H]	4.640
C-H	[CH2]C(C)C(CO)C(=O)NCC(F)(F)F + [H]	4.414
C-N	CC(C)C(CO)C([NH])=O + [CH2]C(F)(F)F	4.334
C-N	CC(C)C([C]=O)CO + [NH]CC(F)(F)F	4.316
C-O	[CH2]C(C(=O)NCC(F)(F)F)C(C)C + [OH]	4.180
C-H	C[C](C)C(CO)C(=O)NCC(F)(F)F + [H]	4.145
C-H	CC(C)C(CO)C(=O)N[CH]C(F)(F)F + [H]	4.134
C-H	CC(C)[C](CO)C(=O)NCC(F)(F)F + [H]	4.124
C-H	CC(C)C([CH]O)C(=O)NCC(F)(F)F + [H]	4.047
C-C	[CH2]NC(=O)C(CO)C(C)C + F[C](F)F	4.029
C-C	CC(C)[CH]CO + O=[C]NCC(F)(F)F	3.953
C-C	[CH3] + C[CH]C(CO)C(=O)NCC(F)(F)F	3.818
C-C	C[CH]C + O=C([CH]CO)NCC(F)(F)F	3.623
C-C	CC(C)[CH]C(=O)NCC(F)(F)F + [CH2]O	3.587

CCC(O)C(=O)OCC(C)=O:

bond	radicals formed	enthalpy of homolysis (eV)
O-H	CCC([O])C(=O)OCC(C)=O + [H]	4.753
C-H	[CH2]CC(O)C(=O)OCC(C)=O + [H]	4.406
C-O	CCC(O)[C]=O + CC(=O)C[O]	4.361
C-H	C[CH]C(O)C(=O)OCC(C)=O + [H]	4.325
C-H	[CH2]C(=O)COC(=O)C(O)CC + [H]	4.202
C-C	CC[CH]O + CC(=O)CO[C]=O	4.017
C-C	[CH3] + [CH2]C(O)C(=O)OCC(C)=O	3.963
C-H	CCC(O)C(=O)O[CH]C(C)=O + [H]	3.930
C-O	CC[CH]C(=O)OCC(C)=O + [OH]	3.928
C-C	CCC(O)C(=O)OC[C]=O + [CH3]	3.716
C-O	CCC(O)C([O])=O + [CH2]C(C)=O	3.663
C-H	CC[C](O)C(=O)OCC(C)=O + [H]	3.659
C-C	[CH2]OC(=O)C(O)CC + C[C]=O	3.559
C-C	[CH2]C + CC(=O)COC(=O)[CH]O	3.293